Computed bond dissociation enthalpies (gas phase, 298.15 K, machine-learned potential, ±0.5 kcal/mol)

**O=C1CC(=O)N(OC(F)(F)F)C(=O)N1**

| bond | radicals formed | bond dissociation enthalpy (kcal/mol) |
| --- | --- | --- |
| N-O | O=C1CC(=O)NC(=O)[N]1 + [O]C(F)(F)F | 70.9 |
| C-O | [O]N1C(=O)CC(=O)NC1=O + F[C](F)F | 79.3 |
| C-F | O=C1CC(=O)N(O[C](F)F)C(=O)N1 + [F] | 128.2 |
| C-H | O=C1[CH]C(=O)N(OC(F)(F)F)C(=O)N1 + [H] | 92.4 |
| N-H | O=C1CC(=O)N(OC(F)(F)F)C(=O)[N]1 + [H] | 120.1 |

**CC(=O)c1ncc(O)cn1**

| bond | radicals formed | bond dissociation enthalpy (kcal/mol) |
| --- | --- | --- |
| C-C | [CH3] + O=[C]c1ncc(O)cn1 | 87.5 |
| C-C | C[C]=O + Oc1cn[c]nc1 | 92.7 |
| C-O | CC(=O)c1nc[c]cn1 + [OH] | 112.2 |
| C-H | [CH2]C(=O)c1ncc(O)cn1 + [H] | 95.6 |
| C-H | CC(=O)c1n[c]c(O)cn1 + [H] | 104.8 |
| O-H | CC(=O)c1ncc([O])cn1 + [H] | 90.1 |

**CN(C)c1csc(C2CC2)n1**

| bond | radicals formed | bond dissociation enthalpy (kcal/mol) |
| --- | --- | --- |
| C-N | [CH3] + C[N]c1csc(C2CC2)n1 | 69.1 |
| C-N | C[N]C + [c]1csc(C2CC2)n1 | 99.7 |
| C-C | CN(C)c1cs[c]n1 + [CH]1CC1 | 114.6 |
| C-H | [CH2]N(C)c1csc(C2CC2)n1 + [H] | 91.7 |
| C-H | CN(C)c1[c]sc(C2CC2)n1 + [H] | 110.7 |
| C-H | CN(C)c1csc([C]2CC2)n1 + [H] | 97.2 |
| C-H | CN(C)c1csc(C2[CH]C2)n1 + [H] | 108.8 |